**Computed conformers (gas phase, atoms numbered as in the SMILES, hydrogens last, ±0.4 kJ/mol)**

C=CCNC(=O)NCN(C)C:

conformer: shape | ΔE (kJ/mol)
1: C1-C2-C3-N4 121°; C2-C3-N4-C5 83°; C3-N4-C5-O6 10°; N4-C5-N7-C8 -21°; C5-N7-C8-N9 74°; hydrogen bond N4-H···N9 2.13 Å | 0.00
2: C1-C2-C3-N4 -121°; C2-C3-N4-C5 -154°; C3-N4-C5-O6 8°; N4-C5-N7-C8 -24°; C5-N7-C8-N9 75°; hydrogen bond N4-H···N9 2.12 Å | 1.44
3: C1-C2-C3-N4 -123°; C2-C3-N4-C5 -98°; C3-N4-C5-O6 1°; N4-C5-N7-C8 -28°; C5-N7-C8-N9 75°; hydrogen bond N4-H···N9 2.10 Å | 3.47
4: C1-C2-C3-N4 120°; C2-C3-N4-C5 77°; C3-N4-C5-O6 12°; N4-C5-N7-C8 -170°; C5-N7-C8-N9 -160° | 13.10
5: C1-C2-C3-N4 -121°; C2-C3-N4-C5 -156°; C3-N4-C5-O6 12°; N4-C5-N7-C8 -169°; C5-N7-C8-N9 -153° | 14.70

COc1ccc2c(NC(C)=O)c[nH]c2c1:

1: C1-O2-C3-C4 179°; C6-C7-N8-C9 -179°; C7-N8-C9-C10 179° | 0.00
2: C1-O2-C3-C4 1°; C6-C7-N8-C9 180°; C7-N8-C9-C10 180° | 3.20
3: C1-O2-C3-C4 -180°; C6-C7-N8-C9 74°; C7-N8-C9-C10 11° | 8.24
4: C1-O2-C3-C4 -180°; C6-C7-N8-C9 -179°; C7-N8-C9-C10 0° | 16.89
5: C1-O2-C3-C4 0°; C6-C7-N8-C9 -180°; C7-N8-C9-C10 -1° | 19.79

CC[SiH2]OCC(F)F:

1: C1-C2-Si3-O4 53°; C2-Si3-O4-C5 97°; Si3-O4-C5-C6 -97°; O4-C5-C6-F7 -176° | 0.00
2: C1-C2-Si3-O4 60°; C2-Si3-O4-C5 -150°; Si3-O4-C5-C6 -90°; O4-C5-C6-F7 67° | 0.01
3: C1-C2-Si3-O4 176°; C2-Si3-O4-C5 103°; Si3-O4-C5-C6 -91°; O4-C5-C6-F7 67° | 0.62
4: C1-C2-Si3-O4 -59°; C2-Si3-O4-C5 178°; Si3-O4-C5-C6 173°; O4-C5-C6-F7 173° | 1.11
5: C1-C2-Si3-O4 -175°; C2-Si3-O4-C5 -154°; Si3-O4-C5-C6 -90°; O4-C5-C6-F7 67° | 1.20

N#CC[C@@](N)(C#N)CCCO:

1: C2-C3-C4-N5 -60°; C3-C4-N5-H14 55°; C3-C4-C8-C9 166°; C4-C8-C9-C10 58°; C8-C9-C10-O11 -79°; hydrogen bond N5-H···O11 2.16 Å | 0.00
2: C2-C3-C4-N5 175°; C3-C4-N5-H14 56°; C3-C4-C8-C9 165°; C4-C8-C9-C10 58°; C8-C9-C10-O11 -79°; hydrogen bond N5-H···O11 2.16 Å | 1.60
3: C2-C3-C4-N5 -57°; C3-C4-N5-H14 60°; C3-C4-C8-C9 -179°; C4-C8-C9-C10 179°; C8-C9-C10-O11 -60° | 5.49
4: C2-C3-C4-N5 66°; C3-C4-N5-H14 68°; C3-C4-C8-C9 -48°; C4-C8-C9-C10 -60°; C8-C9-C10-O11 81° | 6.05
5: C2-C3-C4-N5 58°; C3-C4-N5-H14 -60°; C3-C4-C8-C9 -173°; C4-C8-C9-C10 -177°; C8-C9-C10-O11 -60° | 8.20

C=C(C)C[C@@H](Br)P(C)C:

1: C1-C2-C4-C5 -126°; C2-C4-C5-Br6 58°; C4-C5-P7-C8 -72° | 0.00
2: C1-C2-C4-C5 125°; C2-C4-C5-Br6 179°; C4-C5-P7-C8 -67° | 1.29

C=CCC(C)(O)O:

1: C1-C2-C3-C4 -107°; C2-C3-C4-C5 178°; C3-C4-O6-H16 173°; C3-C4-O7-H17 -46° | 0.00
2: C1-C2-C3-C4 122°; C2-C3-C4-C5 -61°; C3-C4-O6-H16 -179°; C3-C4-O7-H17 -58° | 5.10
3: C1-C2-C3-C4 125°; C2-C3-C4-C5 -59°; C3-C4-O6-H16 61°; C3-C4-O7-H17 179° | 6.01
4: C1-C2-C3-C4 119°; C2-C3-C4-C5 64°; C3-C4-O6-H16 -50°; C3-C4-O7-H17 178° | 9.47
5: C1-C2-C3-C4 114°; C2-C3-C4-C5 57°; C3-C4-O6-H16 180°; C3-C4-O7-H17 59° | 10.61